Electron affinities of radicals (computed, isolated molecules, 298.15 K, ±2 kJ/mol):

| radical | anion | electron affinity (kJ/mol) |
| --- | --- | --- |
| COC(=O)c1ccc(C([O])=O)o1 | COC(=O)c1ccc(C(=O)[O-])o1 | 383 |